Computed reaction energies (isolated molecules, 298.15 K, ±2 kJ/mol)

reaction: type | ΔH (kJ/mol) | Gibbs energy of reaction (kJ/mol)
FCC=CP + 1,3-butadiene (C=CC=C) → FCC1CC=CCC1P: Diels-Alder reaction with 1,3-butadiene | -168 | -104
Fc1ccc(C=CP)cc1 + nitric acid (O[N+](=O)[O-]) → O=[N+]([O-])c1cc(F)ccc1C=CP + water (O): nitration of the aromatic ring with nitric acid | -107 | -99
N#CCC=CP + hydrogen bromide (Br) → N#CCC(Br)CP: addition of hydrogen bromide to the C=C bond | -69 | -22